**Conformers, computed (gas phase, atoms numbered as in the SMILES, hydrogens last, ±0.004 eV)**

C#Cc1cc(C(C)=O)cc(C(=O)OC)n1

conformer: shape, relative energy (eV)
1: C4-C5-C6-C7 -180°; C9-C10-C11-O12 0°; C10-C11-O13-C14 -180°, 0.000
2: C4-C5-C6-C7 0°; C9-C10-C11-O12 0°; C10-C11-O13-C14 180°, 0.034
3: C4-C5-C6-C7 -180°; C9-C10-C11-O12 179°; C10-C11-O13-C14 180°, 0.074
4: C4-C5-C6-C7 0°; C9-C10-C11-O12 -180°; C10-C11-O13-C14 -180°, 0.077
5: C4-C5-C6-C7 -178°; C9-C10-C11-O12 -31°; C10-C11-O13-C14 -15°, 0.317

C#Cc1cc(C(C)C)cc(OC)n1

1: C4-C5-C6-C7 -62°; C9-C10-O11-C12 -180°, 0.000
2: C4-C5-C6-C7 -72°; C9-C10-O11-C12 180°, 0.013
3: C4-C5-C6-C7 80°; C9-C10-O11-C12 179°, 0.013

C#Cc1cc(CN)nc(C(C)=O)c1

1: C4-C5-C6-N7 -126°; C5-C6-N7-H18 61°; N8-C9-C10-C11 1°, 0.000
2: C4-C5-C6-N7 119°; C5-C6-N7-H18 -61°; N8-C9-C10-C11 0°, 0.001
3: C4-C5-C6-N7 -179°; C5-C6-N7-H18 -58°; N8-C9-C10-C11 0°, 0.023
4: C4-C5-C6-N7 -133°; C5-C6-N7-H18 -170°; N8-C9-C10-C11 -2°, 0.026
5: C4-C5-C6-N7 92°; C5-C6-N7-H18 -66°; N8-C9-C10-C11 0°, 0.099

C#Cc1cc(S)cc(F)n1

1: C4-C5-S6-H13 0°, 0.000
2: C4-C5-S6-H13 -180°, 0.000

14
C#Cc1cc(S)cc(F)n1 conformer 1, 0.000 eV
C -1.2692 -0.1060 3.2642
C -0.9793 -0.0068 2.0982
C -0.5965 0.1000 0.7205
C 0.6645 -0.3275 0.3226
C 1.0163 -0.2123 -1.0236
S 2.5730 -0.7160 -1.6511
C 0.0909 0.3249 -1.9088
C -1.1311 0.7103 -1.3758
F -2.0292 1.2261 -2.2124
N -1.5030 0.6209 -0.1274
H -1.5428 -0.1846 4.2871
H 1.3450 -0.7371 1.0535
H 3.0707 -1.1368 -0.4844
H 0.2908 0.4449 -2.9626

14
C#Cc1cc(S)cc(F)n1 conformer 2, 0.000 eV
C -3.3051 0.5457 -1.4190
C -2.2541 0.2472 -0.9094
C -0.9896 -0.0701 -0.3129
C 0.0598 0.8354 -0.4013
C 1.2810 0.5061 0.1920
S 2.5911 1.6638 0.0762
C 1.3969 -0.7144 0.8420
C 0.2681 -1.5236 0.8528
F 0.3649 -2.6985 1.4731
N -0.8911 -1.2569 0.3165
H -4.2363 0.7964 -1.8634
H -0.0796 1.7717 -0.9209
H 3.4882 0.9393 0.7522
H 2.3059 -1.0420 1.3220

C=Cc1cc(C#N)cc(CC)n1

1: C1-C2-C3-C4 -180°; C8-C9-C10-C11 106°, 0.000
2: C1-C2-C3-C4 -2°; C8-C9-C10-C11 -108°, 0.030

C=Cc1cc(C(C)=O)nc(C2CC2)c1

1: C1-C2-C3-C4 2°; C4-C5-C6-C7 -180°; N9-C10-C11-C12 -33°, 0.000
2: C1-C2-C3-C4 -171°; C4-C5-C6-C7 180°; N9-C10-C11-C12 35°, 0.008
3: C1-C2-C3-C4 3°; C4-C5-C6-C7 -179°; N9-C10-C11-C12 145°, 0.074
4: C1-C2-C3-C4 171°; C4-C5-C6-C7 -180°; N9-C10-C11-C12 -146°, 0.083